# Geometry (calculated, isolated molecules, Å, at the energy minimum)

27
C9H15N3
H 0.1717 -0.7021 4.6432
H 2.7145 0.1867 2.5006
H -0.3456 -0.7921 -4.5945
C 1.0757 0.2726 0.3438
H 2.0595 0.6653 0.5597
C 1.8204 0.4232 3.0734
H -1.3426 1.4881 -4.1631
C -0.3087 -0.6241 3.6718
H -0.0195 1.8757 -3.0544
N -1.3830 -0.6343 -0.3453
H -0.0036 -1.8876 -3.2515
H 2.0391 0.2263 4.1192
C -0.9614 -0.0262 -2.6676
H -1.9631 -0.4533 -2.7115
H -1.7011 -1.1294 1.6154
C -0.9836 -0.7111 0.9235
H -1.0385 0.1943 3.7049
C -0.0234 -0.8410 -3.5544
C 0.2789 -0.2862 1.3534
C -1.0104 1.4288 -3.1269
H -0.8423 -1.5549 3.4923
N 0.6852 0.3547 -0.9228
N 0.7145 -0.4212 2.6651
H -1.6959 2.0133 -2.5137
H 1.6032 1.4917 2.9539
H 0.9899 -0.4461 -3.4870
C -0.5300 -0.1113 -1.2275
SMILES: CC(C)c1ncc(N(C)C)cn1

19
C7H8N2O2
C -2.9286 -1.4348 1.3518
N -0.4988 -1.2444 1.4120
C 0.6572 -0.1044 -0.3552
H -3.6537 -0.6309 -0.1687
H -0.6580 0.6419 -1.8931
H 1.5450 -1.0319 1.3758
H 2.7465 -0.2671 -0.7018
N -1.7182 -0.3122 -0.4056
H 3.1938 2.1805 -0.8542
H 1.8471 0.4407 -2.0292
O -3.9923 -1.1074 0.6070
C 2.2644 1.8165 -0.4207
C 1.9335 0.4187 -0.9423
C -1.6172 -0.9675 0.7519
O -3.0108 -2.0324 2.3831
H 2.3726 1.8084 0.6631
C -0.5785 0.1140 -0.9502
H 1.4712 2.5198 -0.6716
C 0.6249 -0.8075 0.8480
SMILES: CCc1cnc(C(=O)O)nc1

23
C9H12N2
H 3.0397 -1.3339 1.7863
H 3.9289 -0.0938 2.6755
H -3.8902 0.4443 -2.4582
C 0.7631 0.1527 1.3126
H 1.9744 1.4526 2.4801
C -2.1024 -0.5714 -1.6258
C -0.0635 -0.9636 1.3277
H -2.6465 -1.4906 -1.4784
C 0.5540 1.0196 0.2454
C 1.8354 0.3801 2.3363
H 3.5090 0.1581 0.9791
H -2.1678 -0.7887 -3.8319
N -0.3567 0.8085 -0.7004
C -1.8284 -0.1339 -3.0445
H 1.1426 1.9264 0.1521
H 0.0139 -1.6940 2.1261
H 1.5132 -0.0277 3.2953
C -2.8459 0.5944 -2.2334
H -2.5722 1.5712 -1.8657
N -0.9852 -1.2077 0.3964
C 3.1597 -0.2598 1.9227
H -0.8858 0.3642 -3.2097
C -1.0893 -0.3069 -0.5876
SMILES: CCc1cnc(C2CC2)nc1

22
C8H12N2
C 3.1794 0.5143 1.6001
C -2.5889 0.7769 -1.1498
H 2.6002 1.0202 2.3717
C -1.2649 0.3991 -0.5602
C 0.9483 -0.0156 -0.8548
H -3.1807 1.2716 -0.3819
C 2.4305 -0.7113 1.0798
H 2.2786 -1.4219 1.8937
H -3.4951 -1.1644 -0.8464
H -0.0474 -0.5354 2.2968
H 3.0346 -1.2187 0.3264
C -3.3254 -0.4606 -1.6603
H 4.1418 0.2327 2.0242
H -4.2902 -0.1880 -2.0845
H -2.4173 1.4722 -1.9693
H -2.7404 -0.9603 -2.4313
N -0.2149 0.3553 -1.3883
N -1.2404 0.0864 0.7405
H 3.3555 1.2276 0.7956
C -0.0619 -0.2801 1.2423
H 1.7969 -0.0515 -1.5301
C 1.1018 -0.3483 0.4858
SMILES: CCc1cnc(CC)nc1